Conformers of Cc1nc(NC[Si](C)(C)C)sc1N(C)C(=O)n1ncnn1, calculated (isolated molecules, atoms numbered as in the SMILES, hydrogens last, from a machine-learned potential, ±0.4 kJ/mol)

conformer,shape,relative energy (kJ/mol)
1,N3-C4-N5-C6 164°; C4-N5-C6-Si7 177°; N5-C6-Si7-C8 171°; S11-C12-N13-C14 -81°; C12-N13-C15-O16 159°,0.0
2,N3-C4-N5-C6 -156°; C4-N5-C6-Si7 85°; N5-C6-Si7-C8 -175°; S11-C12-N13-C14 90°; C12-N13-C15-O16 163°,1.5
3,N3-C4-N5-C6 -12°; C4-N5-C6-Si7 173°; N5-C6-Si7-C8 175°; S11-C12-N13-C14 81°; C12-N13-C15-O16 -158°,3.4
4,N3-C4-N5-C6 -7°; C4-N5-C6-Si7 67°; N5-C6-Si7-C8 133°; S11-C12-N13-C14 -80°; C12-N13-C15-O16 160°,3.4
5,N3-C4-N5-C6 14°; C4-N5-C6-Si7 85°; N5-C6-Si7-C8 -59°; S11-C12-N13-C14 78°; C12-N13-C15-O16 -160°,4.3